**Geometry (calculated, gas phase, Å, at the energy minimum)**

48
C16H25FN2O3S
H -2.631 -0.517 1.889
H 2.982 1.600 1.623
H -2.661 1.687 3.017
H -0.857 -1.042 -3.664
S 5.401 -0.590 0.176
H 1.001 2.567 -0.068
C -0.120 -2.137 -0.892
H -2.528 -1.160 -3.172
C -1.753 0.133 1.839
C -1.354 0.245 -2.044
C 2.253 1.424 0.830
C -3.156 1.976 0.930
H -1.777 1.032 -2.673
C 3.692 -0.528 0.168
H -3.462 3.017 1.042
C -2.013 0.331 -0.660
C -2.193 1.575 2.038
C -1.183 -2.333 -1.971
H -2.090 -2.703 -1.486
H 0.021 -1.790 1.222
C -1.081 -0.118 0.484
C -1.508 -1.078 -2.788
H 0.689 -1.496 -1.251
H 0.685 1.211 2.265
H -0.870 -3.121 -2.657
O 1.868 2.698 0.337
H -1.087 -0.193 2.640
H 0.342 -3.099 -0.668
F 3.867 -3.617 1.496
H -4.062 1.367 1.006
H -2.881 -0.339 -0.631
O 3.904 1.510 -0.925
H 3.527 2.398 -0.894
C -2.515 1.762 -0.433
H 1.332 -0.331 1.652
C -0.691 -1.596 0.417
N 5.415 -2.106 0.830
N 3.150 -1.625 0.643
H -1.324 2.238 2.019
H -1.671 2.449 -0.548
O 0.090 0.714 0.341
C 4.171 -2.444 0.987
H 2.186 0.349 -1.033
H -3.225 2.005 -1.226
H -0.297 0.491 -1.936
C 1.050 0.686 1.378
H -1.584 -2.177 0.666
C 2.948 0.670 -0.316
SMILES: O[C@@H](CO[C@]12CCCCC[C@@H]1CCCC2)[C@@H](O)c1nc(F)ns1

28
C12H11NO4
H -0.739 -4.103 1.612
C -0.566 -3.112 1.218
H 1.305 5.083 1.193
O -1.910 -2.119 -2.609
C -2.358 -1.759 -3.919
C 0.966 0.285 1.983
H -3.044 -0.918 -3.866
O 2.251 2.641 2.847
H -0.021 1.161 -0.966
H 1.438 0.424 2.935
H -1.541 -3.544 -0.653
C 0.104 -2.174 1.992
C -0.820 -1.535 -0.611
C 2.236 4.552 1.380
H -1.513 -1.491 -4.547
H 2.802 4.539 0.451
H 2.802 5.050 2.158
O 1.239 2.510 0.826
C 0.324 -0.896 1.475
C -1.272 -1.142 -1.953
H 0.451 -2.430 2.984
C 1.939 3.150 1.811
C -0.145 -0.598 0.176
C -1.023 -2.801 -0.066
C 0.852 1.211 0.986
O -1.089 -0.040 -2.431
N 0.189 0.697 -0.099
H -2.859 -2.639 -4.305
SMILES: COC(=O)c1cccc2cc(OC(C)=O)[nH]c12

28
C8H16N2OS
C 2.859 0.891 -2.008
H -2.081 0.970 3.559
C 1.249 -0.936 -1.310
H -0.690 0.650 1.834
H 0.657 -0.819 -2.221
H 1.203 -0.222 0.707
H -2.577 -0.879 -0.791
O -3.039 -1.406 1.501
H 2.311 1.080 -2.933
C -2.694 0.102 3.326
H 3.101 -1.204 -2.366
H -3.743 0.389 3.320
H 3.904 1.143 -2.181
C 0.608 -0.101 -0.204
N -1.708 -0.405 -1.003
H 3.302 -0.731 -0.683
H 1.193 -1.991 -1.035
C 0.610 1.381 -0.574
S 2.280 2.046 -0.745
H -2.559 -0.650 4.100
H 0.075 1.534 -1.514
C 2.703 -0.559 -1.579
H 0.128 1.996 0.187
C -0.800 -0.616 0.102
H -0.749 -1.695 0.254
C -2.360 -0.517 1.992
N -1.259 -0.030 1.363
H -1.926 0.579 -1.098
SMILES: CC(=O)N[C@@H](N)[C@H]1CCCSC1